Bond lengths and angles, calculated (gas phase, atoms numbered as in the SMILES, hydrogens last)

N#Cc1ccc(C(=C=O)CCC(=O)O)cc1:

{"bond": "N1#C2", "length_angstrom": 1.159}
{"bond": "C2-C3", "length_angstrom": 1.432}
{"bond": "C3:C4", "length_angstrom": 1.393}
{"bond": "C4:C5", "length_angstrom": 1.387}
{"bond": "C5:C6", "length_angstrom": 1.400}
{"bond": "C6-C7", "length_angstrom": 1.465}
{"bond": "C7=C8", "length_angstrom": 1.326}
{"bond": "C8=O9", "length_angstrom": 1.158}
{"bond": "C7-C10", "length_angstrom": 1.511}
{"bond": "C10-C11", "length_angstrom": 1.524}
{"bond": "C11-C12", "length_angstrom": 1.504}
{"bond": "C12=O13", "length_angstrom": 1.204}
{"bond": "C12-O14", "length_angstrom": 1.345}
{"bond": "C6:C15", "length_angstrom": 1.405}
{"bond": "C15:C16", "length_angstrom": 1.381}
{"bond": "C16:C3", "length_angstrom": 1.399}
{"bond": "C4-H17", "length_angstrom": 1.080}
{"bond": "C5-H18", "length_angstrom": 1.080}
{"bond": "C10-H19", "length_angstrom": 1.090}
{"bond": "C10-H20", "length_angstrom": 1.088}
{"bond": "C11-H21", "length_angstrom": 1.090}
{"bond": "C11-H22", "length_angstrom": 1.092}
{"bond": "O14-H23", "length_angstrom": 0.966}
{"bond": "C15-H24", "length_angstrom": 1.083}
{"bond": "C16-H25", "length_angstrom": 1.080}

{"angle": "N1-C2-C3", "value_degrees": 179.9}
{"angle": "C2-C3-C4", "value_degrees": 120.3}
{"angle": "C2-C3-C16", "value_degrees": 120.3}
{"angle": "C4-C3-C16", "value_degrees": 119.5}
{"angle": "C3-C4-C5", "value_degrees": 120.2}
{"angle": "C4-C5-C6", "value_degrees": 121.0}
{"angle": "C5-C6-C7", "value_degrees": 120.5}
{"angle": "C5-C6-C15", "value_degrees": 118.0}
{"angle": "C7-C6-C15", "value_degrees": 121.5}
{"angle": "C6-C7-C8", "value_degrees": 119.0}
{"angle": "C6-C7-C10", "value_degrees": 123.1}
{"angle": "C8-C7-C10", "value_degrees": 117.8}
{"angle": "C7-C8-O9", "value_degrees": 178.9}
{"angle": "C7-C10-C11", "value_degrees": 112.5}

N#Cc1ccc(C(=C=O)C[N+](=O)[O-])cc1:

{"bond": "N1#C2", "length_angstrom": 1.158}
{"bond": "C2-C3", "length_angstrom": 1.433}
{"bond": "C3:C4", "length_angstrom": 1.398}
{"bond": "C4:C5", "length_angstrom": 1.382}
{"bond": "C5:C6", "length_angstrom": 1.401}
{"bond": "C6-C7", "length_angstrom": 1.470}
{"bond": "C7=C8", "length_angstrom": 1.327}
{"bond": "C8=O9", "length_angstrom": 1.155}
{"bond": "C7-C10", "length_angstrom": 1.487}
{"bond": "C10-N11", "length_angstrom": 1.519}
{"bond": "N11=O12", "length_angstrom": 1.216}
{"bond": "N11-O13", "length_angstrom": 1.221}
{"bond": "C6:C14", "length_angstrom": 1.398}
{"bond": "C14:C15", "length_angstrom": 1.388}
{"bond": "C15:C3", "length_angstrom": 1.393}
{"bond": "C4-H16", "length_angstrom": 1.080}
{"bond": "C5-H17", "length_angstrom": 1.083}
{"bond": "C10-H18", "length_angstrom": 1.085}
{"bond": "C10-H19", "length_angstrom": 1.087}
{"bond": "C14-H20", "length_angstrom": 1.081}
{"bond": "C15-H21", "length_angstrom": 1.080}

{"angle": "N1-C2-C3", "value_degrees": 179.7}
{"angle": "C2-C3-C4", "value_degrees": 120.0}
{"angle": "C2-C3-C15", "value_degrees": 120.2}
{"angle": "C4-C3-C15", "value_degrees": 119.7}
{"angle": "C3-C4-C5", "value_degrees": 119.9}
{"angle": "C4-C5-C6", "value_degrees": 120.9}
{"angle": "C5-C6-C7", "value_degrees": 121.1}
{"angle": "C5-C6-C14", "value_degrees": 118.8}
{"angle": "C7-C6-C14", "value_degrees": 120.1}
{"angle": "C6-C7-C8", "value_degrees": 120.1}
{"angle": "C6-C7-C10", "value_degrees": 122.5}
{"angle": "C8-C7-C10", "value_degrees": 117.3}
{"angle": "C7-C8-O9", "value_degrees": 178.9}
{"angle": "C7-C10-N11", "value_degrees": 111.9}

N#Cc1ccc(CC(=C=O)c2cccs2)cc1:

{"bond": "N1#C2", "length_angstrom": 1.158}
{"bond": "C2-C3", "length_angstrom": 1.434}
{"bond": "C3:C4", "length_angstrom": 1.395}
{"bond": "C4:C5", "length_angstrom": 1.387}
{"bond": "C5:C6", "length_angstrom": 1.395}
{"bond": "C6-C7", "length_angstrom": 1.514}
{"bond": "C7-C8", "length_angstrom": 1.510}
{"bond": "C8=C9", "length_angstrom": 1.322}
{"bond": "C9=O10", "length_angstrom": 1.162}
{"bond": "C8-C11", "length_angstrom": 1.459}
{"bond": "C11:C12", "length_angstrom": 1.371}
{"bond": "C12:C13", "length_angstrom": 1.423}
{"bond": "C13:C14", "length_angstrom": 1.362}
{"bond": "C14:S15", "length_angstrom": 1.717}
{"bond": "C6:C16", "length_angstrom": 1.393}
{"bond": "C16:C17", "length_angstrom": 1.387}
{"bond": "C17:C3", "length_angstrom": 1.396}
{"bond": "S15:C11", "length_angstrom": 1.726}
{"bond": "C4-H18", "length_angstrom": 1.080}
{"bond": "C5-H19", "length_angstrom": 1.082}
{"bond": "C7-H20", "length_angstrom": 1.092}
{"bond": "C7-H21", "length_angstrom": 1.092}
{"bond": "C12-H22", "length_angstrom": 1.079}
{"bond": "C13-H23", "length_angstrom": 1.079}
{"bond": "C14-H24", "length_angstrom": 1.076}
{"bond": "C16-H25", "length_angstrom": 1.081}
{"bond": "C17-H26", "length_angstrom": 1.080}

{"angle": "N1-C2-C3", "value_degrees": 179.8}
{"angle": "C2-C3-C4", "value_degrees": 119.9}
{"angle": "C2-C3-C17", "value_degrees": 120.1}
{"angle": "C4-C3-C17", "value_degrees": 120.0}
{"angle": "C3-C4-C5", "value_degrees": 119.5}
{"angle": "C4-C5-C6", "value_degrees": 120.9}
{"angle": "C5-C6-C7", "value_degrees": 119.5}
{"angle": "C5-C6-C16", "value_degrees": 119.0}
{"angle": "C7-C6-C16", "value_degrees": 121.5}
{"angle": "C6-C7-C8", "value_degrees": 114.3}
{"angle": "C7-C8-C9", "value_degrees": 118.2}
{"angle": "C7-C8-C11", "value_degrees": 120.4}
{"angle": "C9-C8-C11", "value_degrees": 121.4}
{"angle": "C8-C9-O10", "value_degrees": 179.1}

NC(=C=O)CCl:

{"bond": "N1-C2", "length_angstrom": 1.429}
{"bond": "C2=C3", "length_angstrom": 1.325}
{"bond": "C3=O4", "length_angstrom": 1.163}
{"bond": "C2-C5", "length_angstrom": 1.479}
{"bond": "C5-Cl6", "length_angstrom": 1.809}
{"bond": "N1-H7", "length_angstrom": 1.010}
{"bond": "N1-H8", "length_angstrom": 1.008}
{"bond": "C5-H9", "length_angstrom": 1.085}
{"bond": "C5-H10", "length_angstrom": 1.085}

{"angle": "N1-C2-C3", "value_degrees": 121.1}
{"angle": "N1-C2-C5", "value_degrees": 119.0}
{"angle": "C3-C2-C5", "value_degrees": 119.9}
{"angle": "C2-C3-O4", "value_degrees": 176.5}
{"angle": "C2-C5-Cl6", "value_degrees": 111.7}

NC(=C=O)Cc1ccc(N)cc1:

{"bond": "N1-C2", "length_angstrom": 1.429}
{"bond": "C2=C3", "length_angstrom": 1.321}
{"bond": "C3=O4", "length_angstrom": 1.165}
{"bond": "C2-C5", "length_angstrom": 1.507}
{"bond": "C5-C6", "length_angstrom": 1.511}
{"bond": "C6:C7", "length_angstrom": 1.391}
{"bond": "C7:C8", "length_angstrom": 1.390}
{"bond": "C8:C9", "length_angstrom": 1.394}
{"bond": "C9-N10", "length_angstrom": 1.397}
{"bond": "C9:C11", "length_angstrom": 1.398}
{"bond": "C11:C12", "length_angstrom": 1.387}
{"bond": "C12:C6", "length_angstrom": 1.395}
{"bond": "N1-H13", "length_angstrom": 1.012}
{"bond": "N1-H14", "length_angstrom": 1.011}
{"bond": "C5-H15", "length_angstrom": 1.094}
{"bond": "C5-H16", "length_angstrom": 1.093}
{"bond": "C7-H17", "length_angstrom": 1.083}
{"bond": "C8-H18", "length_angstrom": 1.082}
{"bond": "N10-H19", "length_angstrom": 1.006}
{"bond": "N10-H20", "length_angstrom": 1.006}
{"bond": "C11-H21", "length_angstrom": 1.082}
{"bond": "C12-H22", "length_angstrom": 1.083}

{"angle": "N1-C2-C3", "value_degrees": 116.4}
{"angle": "N1-C2-C5", "value_degrees": 123.1}
{"angle": "C3-C2-C5", "value_degrees": 120.5}
{"angle": "C2-C3-O4", "value_degrees": 178.7}
{"angle": "C2-C5-C6", "value_degrees": 112.1}
{"angle": "C5-C6-C7", "value_degrees": 121.3}
{"angle": "C5-C6-C12", "value_degrees": 120.9}
{"angle": "C7-C6-C12", "value_degrees": 117.8}
{"angle": "C6-C7-C8", "value_degrees": 121.4}
{"angle": "C7-C8-C9", "value_degrees": 120.4}
{"angle": "C8-C9-N10", "value_degrees": 120.8}
{"angle": "C8-C9-C11", "value_degrees": 118.6}
{"angle": "N10-C9-C11", "value_degrees": 120.5}
{"angle": "C9-C11-C12", "value_degrees": 120.5}

NC(=O)CC(=C=O)C(F)F:

{"bond": "N1-C2", "length_angstrom": 1.352}
{"bond": "C2=O3", "length_angstrom": 1.218}
{"bond": "C2-C4", "length_angstrom": 1.510}
{"bond": "C4-C5", "length_angstrom": 1.495}
{"bond": "C5=C6", "length_angstrom": 1.327}
{"bond": "C6=O7", "length_angstrom": 1.157}
{"bond": "C5-C8", "length_angstrom": 1.479}
{"bond": "C8-F9", "length_angstrom": 1.367}
{"bond": "C8-F10", "length_angstrom": 1.367}
{"bond": "N1-H11", "length_angstrom": 1.001}
{"bond": "N1-H12", "length_angstrom": 1.003}
{"bond": "C4-H13", "length_angstrom": 1.093}
{"bond": "C4-H14", "length_angstrom": 1.093}
{"bond": "C8-H15", "length_angstrom": 1.088}

{"angle": "N1-C2-O3", "value_degrees": 122.8}
{"angle": "N1-C2-C4", "value_degrees": 115.7}
{"angle": "O3-C2-C4", "value_degrees": 121.5}
{"angle": "C2-C4-C5", "value_degrees": 110.8}
{"angle": "C4-C5-C6", "value_degrees": 125.1}
{"angle": "C4-C5-C8", "value_degrees": 119.0}
{"angle": "C6-C5-C8", "value_degrees": 115.9}
{"angle": "C5-C6-O7", "value_degrees": 169.6}
{"angle": "C5-C8-F9", "value_degrees": 110.8}
{"angle": "C5-C8-F10", "value_degrees": 110.8}
{"angle": "F9-C8-F10", "value_degrees": 105.0}